Effects of one substituent (calculated, isolated molecules, 298.15 K, ±0.5 kcal/mol)

Bond dissociation enthalpy:

substituent     molecule                       product                                 bond dissociation enthalpy (kcal/mol)
oxiranyl        O=CN(CC1CO1)CC(F)(F)F          O=CN([CH]C1CO1)CC(F)(F)F + [H]          94.7
H               CN(C=O)CC(F)(F)F               [CH2]N(C=O)CC(F)(F)F + [H]              94.7
hydroxymethyl   O=CN(CCO)CC(F)(F)F             O=CN([CH]CO)CC(F)(F)F + [H]             95.1
4-cyanophenyl   N#Cc1ccc(CN(C=O)CC(F)(F)F)cc1  N#Cc1ccc([CH]N(C=O)CC(F)(F)F)cc1 + [H]  85.7
hydroxy         O=CN(CO)CC(F)(F)F              O=CN([CH]O)CC(F)(F)F + [H]              96.4
silyl           O=CN(C[SiH3])CC(F)(F)F         O=CN([CH][SiH3])CC(F)(F)F + [H]         88.8
carboxymethyl   O=CN(CCC(=O)O)CC(F)(F)F        O=CN([CH]CC(=O)O)CC(F)(F)F + [H]        95.0
2-hydroxyethyl  O=CN(CCCO)CC(F)(F)F            O=CN([CH]CCO)CC(F)(F)F + [H]            95.7

substituent       molecule            product                      bond dissociation enthalpy (kcal/mol)
4-methylphenyl    Cc1ccc(CC(F)CN)cc1  Cc1ccc([CH]C(F)CN)cc1 + [H]  90.5
allyl             C=CCCC(F)CN         C=CC[CH]C(F)CN + [H]         100.4
trifluoromethoxy  NCC(F)COC(F)(F)F    NCC(F)[CH]OC(F)(F)F + [H]    99.7
H                 CC(F)CN             [CH2]C(F)CN + [H]            103.0
difluoromethyl    NCC(F)CC(F)F        NCC(F)[CH]C(F)F + [H]        103.6
ethynyl           C#CCC(F)CN          C#C[CH]C(F)CN + [H]          90.4

Proton affinity:

substituent    molecule                 product                      proton affinity (kcal/mol)
isopropyl      CC(C)c1ccnc(F)n1         CC(C)c1cc[nH+]c(F)n1         210.3
bromo          Fc1nccc(Br)n1            Fc1nc(Br)cc[nH+]1            201.6
hydroxy        Oc1ccnc(F)n1             Oc1cc[nH+]c(F)n1             208.2
hydroxymethyl  OCc1ccnc(F)n1            OCc1cc[nH+]c(F)n1            208.4
nitro          O=[N+]([O-])c1ccnc(F)n1  O=[N+]([O-])c1cc[nH+]c(F)n1  190.1
phenyl         Fc1nccc(-c2ccccc2)n1     Fc1nc(-c2ccccc2)cc[nH+]1     214.0
formyl         O=Cc1ccnc(F)n1           O=Cc1cc[nH+]c(F)n1           198.3
dimethylamino  CN(C)c1ccnc(F)n1         CN(C)c1cc[nH+]c(F)n1         226.0
methoxy        COc1ccnc(F)n1            COc1cc[nH+]c(F)n1            213.1
aminomethyl    NCc1ccnc(F)n1            NCc1cc[nH+]c(F)n1            211.4
methylthio     CSc1ccnc(F)n1            CSc1cc[nH+]c(F)n1            213.6
benzyl         Fc1nccc(Cc2ccccc2)n1     Fc1nc(Cc2ccccc2)cc[nH+]1     211.1